## Tautomers (computed, isolated molecules, 298.15 K, ±0.4 kcal/mol)

tautomer A: tautomer B; ΔH (A to B) (kcal/mol); ΔG (A to B) (kcal/mol); B at equilibrium (%)
C=C(O)Oc1cncs1: CC(=O)Oc1cncs1; -26.2; -26.7; >99
OC(O)=Cc1cncs1: O=C(O)Cc1cncs1; -19.8; -19.8; >99
O=C1CN=CS1: Oc1cncs1; 6.2; 6.3; <1
S=C1CN=CS1: Sc1cncs1; -8.5; -8.7; >99
C#CC1=CCC(=S)S1: C#Cc1ccc(S)s1; -10.2; -10.5; >99
C=Cc1ccc(N=C(C)O)s1: C=Cc1ccc(NC(C)=O)s1; -9.6; -10.3; >99
C=C(O)N=C1C=CC(=CC)S1: C=Cc1ccc(NC(C)=O)s1; -22.2; -22.8; >99
C=CC1=CCC(=NC(=C)O)S1: C=Cc1ccc(NC(C)=O)s1; -30.2; -31.0; >99
C=CC1=CCC(=NC(C)=O)S1: C=Cc1ccc(NC(C)=O)s1; -12.3; -12.9; >99